Conformers, calculated (isolated molecules, atoms numbered as in the SMILES, hydrogens last, ±0.4 kJ/mol)

NCc1cc(Cc2ccccc2)no1:

conformer	shape	energy above the lowest (kJ/mol)
1	H15-N1-C2-C3 -57°; N1-C2-C3-C4 113°; C4-C5-C6-C7 -62°; C5-C6-C7-C8 -62°	0.0
2	H15-N1-C2-C3 -60°; N1-C2-C3-C4 -115°; C4-C5-C6-C7 -58°; C5-C6-C7-C8 109°	0.4
3	H15-N1-C2-C3 69°; N1-C2-C3-C4 14°; C4-C5-C6-C7 -60°; C5-C6-C7-C8 -66°	2.1
4	H15-N1-C2-C3 173°; N1-C2-C3-C4 -15°; C4-C5-C6-C7 -63°; C5-C6-C7-C8 -63°	2.5
5	H15-N1-C2-C3 73°; N1-C2-C3-C4 13°; C4-C5-C6-C7 53°; C5-C6-C7-C8 -113°	2.9

CC(=O)c1ccc2ccc(Br)cc2n1:

conformer	shape	energy above the lowest (kJ/mol)
1	C1-C2-C4-C5 -180°	0.0
2	C1-C2-C4-C5 1°	26.6